## Electron affinities of radicals (computed, gas phase, 298.15 K, machine-learned potential, ±0.5 kcal/mol)

radical: anion; electron affinity (kcal/mol)
- C=CCC=CC1CC1[NH]: C=CCC=CC1CC1[NH-]; 20.2
- NC[C](N)C(=O)NCS: NC[C-](N)C(=O)NCS; 30.6
- N#C[CH]NCF: N#C[CH-]NCF; 32.1
- [NH]C(CF)CCF: [NH-]C(CF)CCF; 32.1
- NCc1cocc1[S]: NCc1cocc1[S-]; 54.7
- N#CC[N]CF: N#CC[N-]CF; 54.9
- NCC(N)C(=O)NC[S]: NCC(N)C(=O)NC[S-]; 58.2
- CC1(C([NH])=O)OCCO1: CC1(C([NH-])=O)OCCO1; 71.0
- NCC(N)C(=O)[N]CS: NCC(N)C(=O)[N-]CS; 76.7